## Oxime formation with NO by substituent (computed, isolated molecules, 298.15 K, ±0.8 kcal/mol)

| substituent | molecule | product | reaction enthalpy (kcal/mol) |
| --- | --- | --- | --- |
| H | N#CCC(=O)c1ccccc1 | N#CCC(=NO)c1ccccc1 + O | -10.6 |
| carbamoyl | N#CCC(=O)c1cccc(C(N)=O)c1 | N#CCC(=NO)c1cccc(C(N)=O)c1 + O | -10.5 |
| amino | N#CCC(=O)c1cccc(N)c1 | N#CCC(=NO)c1cccc(N)c1 + O | -10.5 |
| vinyl | C=Cc1cccc(C(=O)CC#N)c1 | C=Cc1cccc(C(CC#N)=NO)c1 + O | -10.4 |
| isopropyl | CC(C)c1cccc(C(=O)CC#N)c1 | CC(C)c1cccc(C(CC#N)=NO)c1 + O | -10.4 |
| methylsulfonyl | CS(=O)(=O)c1cccc(C(=O)CC#N)c1 | CS(=O)(=O)c1cccc(C(CC#N)=NO)c1 + O | -10.3 |
| cyclopropyl | N#CCC(=O)c1cccc(C2CC2)c1 | N#CCC(=NO)c1cccc(C2CC2)c1 + O | -10.2 |
| hydroxymethyl | N#CCC(=O)c1cccc(CO)c1 | N#CCC(=NO)c1cccc(CO)c1 + O | -10.2 |